Geometry, computed (isolated molecules, Å, at the energy minimum)

**CC(=O)[C@@H]1CCC(=O)[C@@H](C(F)(F)F)C1, C9H11F3O2**

25
CC(=O)[C@@H]1CCC(=O)[C@@H](C(F)(F)F)C1
H -1.064 -1.746 -1.190
C 2.796 -0.228 -0.363
C -0.706 0.939 -0.456
O 1.407 -2.066 -0.938
O -3.058 0.432 -0.403
H 3.559 -0.761 -0.921
C -1.066 2.397 -0.621
F -1.748 2.877 0.418
C -1.923 0.019 -0.393
H -2.484 -2.008 -0.165
F -1.774 2.617 -1.726
H 3.183 0.089 0.605
H 1.149 -0.868 1.826
H -0.289 -2.720 0.898
H 2.524 0.673 -0.916
C -1.564 -1.439 -0.270
H -0.130 0.666 -1.346
C 0.154 0.711 0.795
H -0.436 0.963 1.678
H -1.159 -1.517 1.845
C -0.616 -1.682 0.912
C 1.582 -1.111 -0.213
C 0.593 -0.754 0.890
H 1.011 1.382 0.780
F 0.057 3.135 -0.725

Rotational constants (GHz): 1.045, 0.532, 0.420

**CC(=O)[C@@H]1CCC(=O)[C@H](C(F)(F)F)C1, C9H11F3O2**

25
CC(=O)[C@@H]1CCC(=O)[C@H](C(F)(F)F)C1
H 1.565 2.444 -1.492
F 2.498 -2.384 -1.872
H -1.842 -1.137 2.346
C 1.254 -2.196 -1.437
C -2.138 -0.095 2.472
F 0.427 -2.289 -2.478
C 1.335 1.637 -0.800
C 1.471 0.329 -1.539
C -1.835 0.701 1.229
C -0.068 1.782 -0.205
H -3.197 -0.035 2.702
H -1.558 0.304 3.305
H -1.026 -0.685 -0.963
H 1.807 -0.933 0.144
O 1.800 0.250 -2.697
C -0.425 0.586 0.668
O -2.670 1.393 0.692
H -0.133 2.702 0.374
F 0.968 -3.224 -0.616
C -0.315 -0.716 -0.135
H 0.270 0.521 1.514
H 2.077 1.650 0.004
H -0.806 1.863 -1.004
H -0.562 -1.580 0.481
C 1.104 -0.888 -0.693

Rotational constants (GHz): 1.105, 0.448, 0.360

**CC(=O)CC(=S)Cc1ccc([N+](=O)[O-])cc1, C11H11NO3S**

27
CC(=O)CC(=S)Cc1ccc([N+](=O)[O-])cc1
H 0.252 -0.935 1.683
H 3.603 1.755 -0.774
H -4.476 -0.363 -1.065
C -0.849 1.288 0.567
N 4.620 -0.429 0.334
C 0.590 0.835 0.522
C 2.308 -0.767 1.094
H -0.776 -1.027 -0.838
H -4.118 -2.047 -1.398
C -2.754 -1.115 -0.061
H -2.033 -0.647 -2.051
C 1.533 1.591 -0.176
C 3.220 0.008 0.396
O -2.451 -1.394 1.077
C -1.722 -0.517 -1.018
C 2.858 1.184 -0.244
H -4.818 -1.603 0.180
H -1.356 0.775 1.386
C -1.572 0.953 -0.717
S -2.182 2.095 -1.696
H -0.906 2.362 0.728
H 2.637 -1.673 1.579
H 1.227 2.505 -0.668
C -4.140 -1.294 -0.608
O 5.406 0.275 -0.282
C 0.986 -0.345 1.150
O 4.914 -1.471 0.901

Rotational constants (GHz): 0.961, 0.223, 0.193

**F/C=C/C1CCC1, C6H9F**

16
F/C=C/C1CCC1
H 1.518 -1.283 -1.052
H -0.959 -0.862 -2.597
H 0.068 -1.022 0.952
C -1.314 -0.142 -0.477
C 0.892 1.066 2.227
C 0.511 1.058 0.959
C 0.044 -0.171 0.269
H -0.844 -2.099 -1.333
H -1.511 0.857 -0.866
C -0.688 -1.046 -1.560
H -2.192 -0.496 0.058
H 0.908 0.210 2.886
C 0.698 -0.569 -1.079
H 0.540 1.986 0.399
H 1.017 0.322 -1.622
F 1.311 2.190 2.836

Rotational constants (GHz): 9.148, 1.149, 1.092

**FC(F)(F)O[C@@]12CCCCCC[C@H]1CNN2, C10H17F3N2O**

33
FC(F)(F)O[C@@]12CCCCCC[C@H]1CNN2
F -3.306 0.633 -1.428
N -0.625 1.769 -2.512
H -0.346 2.797 -0.826
H -1.526 1.579 -2.927
H 1.554 0.887 -0.960
H -0.891 2.090 1.292
H -0.357 -0.289 -2.990
O -1.500 -0.178 -0.398
H 1.747 -2.560 2.059
H 0.201 -2.284 1.298
H 0.921 -0.986 3.434
H 1.061 0.730 -3.274
C -0.467 0.849 -0.359
C -0.171 1.302 1.068
H 0.818 1.768 1.059
F -3.045 1.045 0.667
H 1.892 0.008 2.380
C 1.173 -1.822 1.495
C 0.215 0.560 -2.609
C 1.910 -1.599 0.172
C -2.792 0.153 -0.291
F -3.466 -0.957 0.000
H 1.641 -1.457 -1.933
C -0.240 0.269 2.188
H 0.163 -1.816 -1.075
H 2.407 -2.537 -0.085
C 0.988 -0.610 2.411
H 2.712 -0.869 0.319
H -0.405 0.832 3.108
C 0.685 0.260 -1.184
N -0.896 1.999 -1.118
H -1.122 -0.360 2.059
C 1.067 -1.205 -1.038

Rotational constants (GHz): 0.711, 0.479, 0.381

**CC(=O)N/C=C/OCc1ccc(C(F)(F)F)cc1, C12H12F3NO2**

30
CC(=O)N/C=C/OCc1ccc(C(F)(F)F)cc1
C -2.461 -0.335 0.944
H -1.268 -2.083 0.612
C 3.126 -0.243 1.409
C -3.813 1.766 1.191
F -5.062 1.746 0.701
C -1.250 -0.786 -1.097
H 5.091 -0.451 2.182
H -0.971 -2.180 -2.699
H 4.157 0.855 2.901
O 0.623 -0.984 -2.649
H 4.866 1.060 1.285
F -3.891 1.418 2.477
H 2.374 0.013 -2.548
H -2.867 2.192 -1.279
C -2.902 0.867 0.410
C -1.632 -1.156 0.187
C -1.701 0.424 -1.624
N 2.950 -0.086 0.063
H 1.142 -1.098 0.073
C 4.392 0.356 1.966
H -2.744 -0.619 1.946
F -3.407 3.042 1.146
H -1.393 0.718 -2.618
H 3.642 0.420 -0.460
C 1.832 -0.614 -0.596
O 2.325 -0.843 2.102
C 1.662 -0.498 -1.915
C -0.376 -1.689 -1.931
C -2.522 1.251 -0.875
H 0.082 -2.461 -1.306

Rotational constants (GHz): 0.589, 0.205, 0.170